## Bond lengths and angles of O=C(CO)[C@@H](O)c1ccc([N+](=O)[O-])cc1, calculated (isolated molecules, atoms numbered as in the SMILES, hydrogens last)

{"bond": "O1=C2", "length_angstrom": 1.213}
{"bond": "C2-C3", "length_angstrom": 1.506}
{"bond": "C3-O4", "length_angstrom": 1.397}
{"bond": "C2-C5", "length_angstrom": 1.527}
{"bond": "C5-O6", "length_angstrom": 1.397}
{"bond": "C5-C7", "length_angstrom": 1.511}
{"bond": "C7:C8", "length_angstrom": 1.393}
{"bond": "C8:C9", "length_angstrom": 1.389}
{"bond": "C9:C10", "length_angstrom": 1.385}
{"bond": "C10-N11", "length_angstrom": 1.469}
{"bond": "N11=O12", "length_angstrom": 1.222}
{"bond": "N11-O13", "length_angstrom": 1.222}
{"bond": "C10:C14", "length_angstrom": 1.387}
{"bond": "C14:C15", "length_angstrom": 1.387}
{"bond": "C15:C7", "length_angstrom": 1.394}

{"angle": "O1-C2-C3", "value_degrees": 120.5}
{"angle": "O1-C2-C5", "value_degrees": 119.6}
{"angle": "C3-C2-C5", "value_degrees": 119.9}
{"angle": "C2-C3-O4", "value_degrees": 111.5}
{"angle": "C2-C5-O6", "value_degrees": 109.6}
{"angle": "C2-C5-C7", "value_degrees": 110.8}
{"angle": "O6-C5-C7", "value_degrees": 111.4}
{"angle": "C5-C7-C8", "value_degrees": 120.4}
{"angle": "C5-C7-C15", "value_degrees": 119.7}
{"angle": "C8-C7-C15", "value_degrees": 119.9}
{"angle": "C7-C8-C9", "value_degrees": 120.6}
{"angle": "C8-C9-C10", "value_degrees": 118.3}
{"angle": "C9-C10-N11", "value_degrees": 118.7}
{"angle": "C9-C10-C14", "value_degrees": 122.4}